## Conformers of C=CBCS(C)(=O)=O (calculated, isolated molecules, atoms numbered as in the SMILES, hydrogens last, from a machine-learned potential, ±0.4 kJ/mol)

| conformer | shape | relative energy (kJ/mol) |
| --- | --- | --- |
| 1 | C1-C2-B3-C4 -178°; C2-B3-C4-S5 0°; B3-C4-S5-C6 179° | 0.00 |
| 2 | C1-C2-B3-C4 -176°; C2-B3-C4-S5 17°; B3-C4-S5-C6 61° | 3.06 |
| 3 | C1-C2-B3-C4 -180°; C2-B3-C4-S5 -176°; B3-C4-S5-C6 -180° | 3.84 |
| 4 | C1-C2-B3-C4 178°; C2-B3-C4-S5 -178°; B3-C4-S5-C6 -61° | 5.35 |
| 5 | C1-C2-B3-C4 0°; C2-B3-C4-S5 180°; B3-C4-S5-C6 180° | 9.86 |